Reaction thermochemistry (calculated, isolated molecules, 298.15 K, from a machine-learned potential, ±0.7 kcal/mol)

reaction: type, reaction enthalpy (kcal/mol), ΔG (kcal/mol), log10 K
CCc1ccc([N+](=O)[O-])[nH]1 + 3 [H][H] ⇌ CCc1ccc(N)[nH]1 + 2 O: reduction of the nitro group with hydrogen, -104.7, -102.5, 75.1
CCc1ccc([N+](=O)[O-])[nH]1 + ClCl ⇌ CC(Cl)c1ccc([N+](=O)[O-])[nH]1 + Cl: chlorination of a saturated carbon, -29.3, -28.4, 20.8
CCc1ccc([N+](=O)[O-])[nH]1 + O[N+](=O)[O-] ⇌ CCc1[nH]c([N+](=O)[O-])cc1[N+](=O)[O-] + O: nitration of the aromatic ring with nitric acid, -28.7, -26.9, 19.7
CCc1ccc([N+](=O)[O-])[nH]1 + ClCl ⇌ CCc1cc(Cl)c([N+](=O)[O-])[nH]1 + Cl: chlorination of the aromatic ring, -24.1, -23.6, 17.3